Enthalpies of isomers (computed, isolated molecules, 298.15 K)

C6H6O2 (±0.4 kcal/mol):

| isomer | ΔH relative to the lowest isomer listed (kcal/mol) |
| --- | --- |
| C#C[C@H]1C=CCOO1 | 123.7 |
| CC#CCC(=O)C=O | 52.8 |
| C=CC1=C[C@H]1C(=O)O | 52.4 |
| C#CC(=O)CC(C)=O | 49.1 |
| C#C/C=C\OC(C)=O | 46.5 |
| C#CC/C=C/C(=O)O | 39.6 |
| c1cc2c(o1)OCC2 | 38.6 |
| C#C[C@H]1CCC(=O)O1 | 36.9 |
| O/C=C\c1ccco1 | 24.7 |
| Cc1ccc(C=O)o1 | 16.6 |
| O=C(O)C1C=CC=C1 | 10.8 |
| Oc1ccccc1O | 0.0 |

C14H19NO2 (±0.3 kcal/mol):

| isomer | ΔH relative to the lowest isomer listed (kcal/mol) |
| --- | --- |
| C=C[C@H](CCO)N/C=C/c1ccc(OC)cc1 | 1.4 |
| C=C[C@H](CCO)N/C=C\c1ccc(OC)cc1 | 0.0 |

C4H3N3O4 (±0.2 kcal/mol):

| isomer | ΔH relative to the lowest isomer listed (kcal/mol) |
| --- | --- |
| O=C(/C=N\O)Oc1conn1 | 4.0 |
| O=C(/C=N/O)Oc1conn1 | 0.0 |

C18H24F4OS (±0.3 kcal/mol):

| isomer | ΔH relative to the lowest isomer listed (kcal/mol) |
| --- | --- |
| FC(F)C(F)(F)c1cc(O[C@H]2CC[C@@H]3CCCCCC[C@H]3C2)cs1 | 3.1 |
| FC(F)C(F)(F)c1cc(O[C@H]2CC[C@@H]3CCCCCC[C@@H]3C2)cs1 | 0.5 |
| FC(F)C(F)(F)c1cc(O[C@H]2CC[C@H]3CCCCCC[C@H]3C2)cs1 | 0.2 |
| FC(F)C(F)(F)c1cc(O[C@H]2CC[C@H]3CCCCCC[C@@H]3C2)cs1 | 0.0 |

C16H30 (±0.7 kcal/mol):

| isomer | ΔH relative to the lowest isomer listed (kcal/mol) |
| --- | --- |
| CC(C)(C)CC(C)(C)[C@]12CCCC[C@H]1CC2 | 19.9 |
| CC(C)(C)[C@H](C1CCCCC1)C1CCCC1 | 5.6 |
| CC(C)(C)[C@H]1CCCC[C@@H]2CCCC[C@H]2C1 | 0.0 |

C9H16O3S (±0.6 kcal/mol):

| isomer | ΔH relative to the lowest isomer listed (kcal/mol) |
| --- | --- |
| C=C(C)C[C@H](C)OC(=O)C[S@](C)=O | 32.0 |
| CC(C)C/C=C/C(=O)CS(C)(=O)=O | 29.1 |
| CSCC(=O)OC(=O)CC(C)(C)C | 0.0 |